Computed bonds broken and formed (isolated molecules, 298.15 K, bond dissociation enthalpies in kcal/mol, ±0.6 kcal/mol)

COCOC(=O)NCCc1ccccc1 + OO -> Oc1ccccc1 + COCOC(=O)NCCO; broken C-C in COCOC(=O)NCCc1ccccc1 103.7, O-O in OO 50.1; formed C-O in Oc1ccccc1 111.3, C-O in COCOC(=O)NCCO 95.6; ΔH 153.8 - 206.9 = -53.1 kcal/mol

N#CC(N)Cc1ccncc1 + BrBr -> Brc1ccncc1 + N#CC(N)CBr; broken C-C in N#CC(N)Cc1ccncc1 104.5, Br-Br in BrBr 46.0; formed C-Br in Brc1ccncc1 81.0, C-Br in N#CC(N)CBr 70.9; ΔH 150.5 - 151.9 = -1.4 kcal/mol

CCN1CC(CO)CC1=O + O -> CCN1CC(C(O)O)CC1=O + [H][H]; broken C-H in CCN1CC(CO)CC1=O 95.5, O-H in O 118.6; formed C-O in CCN1CC(C(O)O)CC1=O 100.1, H-H in [H][H] 104.1; ΔH 214.1 - 204.2 = 9.9 kcal/mol